Electron affinities of radicals (calculated, gas phase, 298.15 K, ±0.6 kcal/mol)

| radical | anion | electron affinity (kcal/mol) |
| --- | --- | --- |
| O=C1[CH]C(Cc2ccccc2)CN1 | O=C1[CH-]C(Cc2ccccc2)CN1 | 38.0 |
| O=C1[CH]C(CO)CN1c1ccccc1 | O=C1[CH-]C(CO)CN1c1ccccc1 | 45.9 |
| [O]CC1CC(=O)N(c2ccccc2)C1 | O=C1CC(C[O-])CN1c1ccccc1 | 57.9 |
| O=C1CC(Cc2ccccc2)C[N]1 | O=C1CC(Cc2ccccc2)C[N-]1 | 62.1 |